**Effects of one substituent, calculated (gas phase, 298.15 K, ±0.7 kcal/mol)**

Deprotonation enthalpy:

substituent      molecule                     product                          deprotonation enthalpy (kcal/mol)
trifluoromethyl  NC(CCc1ccccc1)CC(F)(F)F      [NH-]C(CCc1ccccc1)CC(F)(F)F      380.4
nitro            NC(CCc1ccccc1)C[N+](=O)[O-]  [NH-]C(CCc1ccccc1)C[N+](=O)[O-]  375.0
chloro           NC(CCl)CCc1ccccc1            [NH-]C(CCl)CCc1ccccc1            377.8
cyano            N#CCC(N)CCc1ccccc1           N#CCC([NH-])CCc1ccccc1           377.3
phenyl           NC(CCc1ccccc1)Cc1ccccc1      [NH-]C(CCc1ccccc1)Cc1ccccc1      385.1

Imine formation with methylamine with CN:

substituent     molecule              product                    reaction enthalpy (kcal/mol)
benzyl          C#CCC(=O)CCc1ccccc1   C#CCC(CCc1ccccc1)=NC + O   0.0
aminomethyl     C#CCC(=O)CCN          C#CCC(CCN)=NC + O          0.4
methylthio      C#CCC(=O)CSC          C#CCC(CSC)=NC + O          -1.1
methylsulfonyl  C#CCC(=O)CS(C)(=O)=O  C#CCC(CS(C)(=O)=O)=NC + O  -2.4
oxiranyl        C#CCC(=O)CC1CO1       C#CCC(CC1CO1)=NC + O       -1.0